Tautomers (calculated, isolated molecules, 298.15 K, machine-learned potential, ±0.6 kcal/mol)

| tautomer A | tautomer B | ΔH (A to B) (kcal/mol) | ΔG (A to B) (kcal/mol) | B at equilibrium (%) |
| --- | --- | --- | --- | --- |
| CC(C)(C)C1=NC(=S)CC(CN)=N1 | CC(C)(C)c1nc(S)cc(CN)n1 | -22.9 | -22.6 | >99 |
| CC(C)(C)c1nc(CN)cc(=S)[nH]1 | CC(C)(C)c1nc(S)cc(CN)n1 | 0.5 | 0.1 | 45 |
| CC(C)(C)c1nc(=S)cc(CN)[nH]1 | CC(C)(C)c1nc(S)cc(CN)n1 | -7.2 | -7.7 | >99 |
| [O-][N+](O)=C1CCO1 | O=[N+]([O-])C1CCO1 | -15.9 | -15.6 | >99 |